**Tautomers, computed (isolated molecules, 298.15 K, ±0.4 kcal/mol)**

tautomer A	tautomer B	ΔH (A to B) (kcal/mol)	ΔG (A to B) (kcal/mol)
CC(=O)CCCCCS	C=C(O)CCCCCS	13.0	12.7
CC(=O)CCCCCS	CC(O)=CCCCCS	10.4	11.0
COCCCCCC=O	COCCCCC=CO	8.2	9.1